Computed bonds broken and formed (isolated molecules, 298.15 K, bond dissociation enthalpies in kcal/mol, ±0.5 kcal/mol)

C=CN1CCC(CN)C1 + chlorine, ClCl → NCC1CCN(Cl)C1 + vinyl chloride, C=CCl: ΔH 2.2 kcal/mol
  broken: N-C in C=CN1CCC(CN)C1 95.1, Cl-Cl in chlorine, ClCl 57.8
  formed: N-Cl in NCC1CCN(Cl)C1 56.1, C-Cl in vinyl chloride, C=CCl 94.6

C=CN1CCC(OC)C1 + hydrogen fluoride, F → C=CF + COC1CCNC1: ΔH 14.8 kcal/mol
  broken: C-N in C=CN1CCC(OC)C1 95.8, F-H in hydrogen fluoride, F 136.3
  formed: C-F in C=CF 124.1, N-H in COC1CCNC1 93.2

C=CN1CCC(S)C1 + chlorine, ClCl → SC1CCN(Cl)C1 + vinyl chloride, C=CCl: ΔH 3.3 kcal/mol
  broken: N-C in C=CN1CCC(S)C1 95.2, Cl-Cl in chlorine, ClCl 57.8
  formed: N-Cl in SC1CCN(Cl)C1 55.1, C-Cl in vinyl chloride, C=CCl 94.6